## Computed enthalpies of isomers (gas phase, 298.15 K)

### C10H9F (±0.5 kcal/mol)

| isomer | relative enthalpy (kcal/mol) |
| --- | --- |
| F/C=C\C=C\c1ccccc1 | 1.0 |
| CC#C[C@@H](F)c1ccccc1 | 19.3 |
| C=C/C=C/c1ccc(F)cc1 | 0.0 |
| FCC=C=Cc1ccccc1 | 16.9 |
| CC=C=Cc1ccc(F)cc1 | 13.1 |
| Cc1ccc(C=C=CF)cc1 | 18.2 |

### C8H6N2O3S (±0.6 kcal/mol)

| isomer | relative enthalpy (kcal/mol) |
| --- | --- |
| O=S(=O)(c1ccccc1)c1ncno1 | 8.9 |
| O=S(=O)(c1ccccc1)c1ncon1 | 7.3 |
| O=S(=O)(c1ccncn1)c1ccco1 | 0.0 |
| O=S(=O)(c1ccccc1)c1cnno1 | 20.0 |

### C14H18O2 (±0.7 kcal/mol)

| isomer | relative enthalpy (kcal/mol) |
| --- | --- |
| C[C@@H]1[C@@H]2CC[C@@H](O)[C@@H]2[C@H]1Oc1ccccc1 | 21.9 |
| C#C[C@@](O)(Cc1cccc(OC)c1)C(C)C | 48.6 |
| C=C(OC)c1ccc(COC2CC2)cc1C | 51.9 |
| O=C(Cc1ccccc1)[C@@H]1CCCCOC1 | 12.7 |
| O=C(O)c1ccc(CCCC2CCC2)cc1 | 0.0 |
| c1ccc(O[C@@H]2CC[C@H]3CCC[C@H]3O2)cc1 | 4.4 |

### C8H12O2S (±0.5 kcal/mol)

| isomer | relative enthalpy (kcal/mol) |
| --- | --- |
| OCCCOCc1cccs1 | 20.6 |
| OCC[C@@H](CO)c1cccs1 | 12.3 |
| CCOCOCc1cccs1 | 23.7 |
| CS[C@@H]1CC[C@H]([C@@H]2CO2)C1=O | 30.3 |
| COCCSCc1ccco1 | 32.4 |
| CS[C@@H]1CC[C@@H](C(C)=O)C1=O | 0.0 |

### C4H9F2NO2S (±0.5 kcal/mol)

| isomer | relative enthalpy (kcal/mol) |
| --- | --- |
| C[S@@](=O)C[C@@](N)(O)C(F)F | 9.0 |
| CS(=O)(=O)[C@@H](N)CC(F)F | 0.0 |

### C11H11FO2 (±0.6 kcal/mol)

| isomer | relative enthalpy (kcal/mol) |
| --- | --- |
| CC(=O)Oc1cccc(/C=C/CF)c1 | 9.4 |
| C/C(O)=C/C(=O)Cc1ccc(F)cc1 | 0.0 |
| CC(=O)C[C@@H]1O[C@@H]1c1ccc(F)cc1 | 26.9 |
| C=C[C@@H](OC(C)=O)c1ccc(F)cc1 | 8.6 |
| C=CO[C@@H](/C=C/F)Oc1ccccc1 | 47.2 |

### C14H19BrF3N3O3 (±0.3 kcal/mol)

| isomer | relative enthalpy (kcal/mol) |
| --- | --- |
| C[C@@H](C1CCC1)N(CC(F)(F)F)c1cc([N+](=O)[O-])[nH]c1C[C@@H](O)Br | 1.3 |
| C[C@@H](C1CCC1)N(CC(F)(F)F)c1cc([N+](=O)[O-])[nH]c1C[C@H](O)Br | 0.0 |

### C15H22N8O (±0.3 kcal/mol)

| isomer | relative enthalpy (kcal/mol) |
| --- | --- |
| C[C@@H](CCc1nccnn1)O[C@H]1[C@@H]2N[C@@H]2C[C@@]1(C)Cc1nnn[nH]1 | 2.1 |
| C[C@@H](CCc1nccnn1)O[C@@H]1[C@@H]2N[C@@H]2C[C@@]1(C)Cc1nnn[nH]1 | 0.0 |